Computed isomers of C6H12NO4P (isolated molecules, 298.15 K, ±0.02 eV)

isomer: relative enthalpy (eV)
- NC(=O)[C@@H]1CCC[C@H]1P(=O)(O)O: 0.000
- COP(=O)(OC)O[C@@H](C)CC#N: 1.357
- CP(C)(=O)CC(=O)OCC(N)=O: 1.720
- COP(=O)(/C=C\CC(N)=O)OC: 1.780
- COP(=O)(C[C@@H](O)CC#N)OC: 2.008
- CP(C)N[C@@H](CC(=O)O)C(=O)O: 2.777
- CC(=O)O[C@@H](NP(C)C)C(=O)O: 3.096
- CC(=O)O[C@@H](CP(C)C)[N+](=O)[O-]: 6.416
- CC(=O)O[C@@H](C[N+](=O)[O-])P(C)C: 6.569
- CP(C)CC(=O)C[C@@H](O)[N+](=O)[O-]: 6.724